**Calculated electron affinities of radicals (isolated molecules, 298.15 K, from a machine-learned potential, ±0.02 eV)**

radical: anion, electron affinity (eV)
C[Si](C)(C)C1C[CH]C(=O)N1: C[Si](C)(C)C1C[CH-]C(=O)N1, 1.501
C=CCC=N[O]: C=CCC=N[O-], 1.611
[O]N=CC1CCCCN1: [O-]N=CC1CCCCN1, 1.702
[O]Cc1cccc(NC[N+](=O)[O-])c1: O=[N+]([O-])CNc1cccc(C[O-])c1, 2.347
C[Si](C)(C)C1CCC(=O)[N]1: C[Si](C)(C)C1CCC(=O)[N-]1, 2.441
O=[N+]([O-])C[N]c1cccc(CO)c1: O=[N+]([O-])C[N-]c1cccc(CO)c1, 2.644
[CH2]S(=O)(=O)c1ccccc1C=O: [CH2-]S(=O)(=O)c1ccccc1C=O, 2.745